Enthalpies of homolysis (computed, gas phase, 298.15 K, some bonds left out, ±2 kJ/mol)

O=NC(CF)Cc1ccc(F)cc1

{"bond": "C-N", "radicals_formed": "[N]=O + FC[CH]Cc1ccc(F)cc1", "enthalpy_of_homolysis_kj_per_mol": 162}
{"bond": "C-C", "radicals_formed": "O=N[CH]CF + [CH2]c1ccc(F)cc1", "enthalpy_of_homolysis_kj_per_mol": 203}
{"bond": "C-C", "radicals_formed": "O=N[CH]Cc1ccc(F)cc1 + [CH2]F", "enthalpy_of_homolysis_kj_per_mol": 252}
{"bond": "C-H", "radicals_formed": "O=N[C](CF)Cc1ccc(F)cc1 + [H]", "enthalpy_of_homolysis_kj_per_mol": 288}
{"bond": "C-H", "radicals_formed": "O=NC([CH]c1ccc(F)cc1)CF + [H]", "enthalpy_of_homolysis_kj_per_mol": 369}
{"bond": "C-H", "radicals_formed": "O=NC([CH]F)Cc1ccc(F)cc1 + [H]", "enthalpy_of_homolysis_kj_per_mol": 407}
{"bond": "C-H", "radicals_formed": "O=NC(CF)Cc1[c]cc(F)cc1 + [H]", "enthalpy_of_homolysis_kj_per_mol": 473}
{"bond": "C-H", "radicals_formed": "O=NC(CF)Cc1c[c]c(F)cc1 + [H]", "enthalpy_of_homolysis_kj_per_mol": 482}
{"bond": "C-F", "radicals_formed": "O=NC(CF)Cc1cc[c]cc1 + [F]", "enthalpy_of_homolysis_kj_per_mol": 526}

CCN(C)C1([Si](C)(C)C)OCCCS1

{"bond": "C-N", "radicals_formed": "CC[N]C + C[Si](C)(C)[C]1OCCCS1", "enthalpy_of_homolysis_kj_per_mol": 263}
{"bond": "C-N", "radicals_formed": "[CH2]C + C[N]C1([Si](C)(C)C)OCCCS1", "enthalpy_of_homolysis_kj_per_mol": 291}
{"bond": "C-Si", "radicals_formed": "CCN(C)[C]1OCCCS1 + C[Si](C)C", "enthalpy_of_homolysis_kj_per_mol": 301}
{"bond": "C-C", "radicals_formed": "[CH3] + [CH2]N(C)C1([Si](C)(C)C)OCCCS1", "enthalpy_of_homolysis_kj_per_mol": 326}
{"bond": "C-H", "radicals_formed": "[CH2]N(CC)C1([Si](C)(C)C)OCCCS1 + [H]", "enthalpy_of_homolysis_kj_per_mol": 369}
{"bond": "C-Si", "radicals_formed": "CCN(C)C1([Si](C)C)OCCCS1 + [CH3]", "enthalpy_of_homolysis_kj_per_mol": 374}
{"bond": "C-H", "radicals_formed": "C[CH]N(C)C1([Si](C)(C)C)OCCCS1 + [H]", "enthalpy_of_homolysis_kj_per_mol": 377}
{"bond": "C-H", "radicals_formed": "CCN(C)C1([Si](C)(C)C)OCC[CH]S1 + [H]", "enthalpy_of_homolysis_kj_per_mol": 390}
{"bond": "C-H", "radicals_formed": "CCN(C)C1([Si](C)(C)C)O[CH]CCS1 + [H]", "enthalpy_of_homolysis_kj_per_mol": 395}
{"bond": "C-H", "radicals_formed": "CCN(C)C1([Si](C)(C)C)OC[CH]CS1 + [H]", "enthalpy_of_homolysis_kj_per_mol": 410}
{"bond": "C-H", "radicals_formed": "[CH2]CN(C)C1([Si](C)(C)C)OCCCS1 + [H]", "enthalpy_of_homolysis_kj_per_mol": 413}
{"bond": "C-H", "radicals_formed": "[CH2][Si](C)(C)C1(N(C)CC)OCCCS1 + [H]", "enthalpy_of_homolysis_kj_per_mol": 415}

CC(=O)Oc1c[nH]c(C(C)C)n1

{"bond": "C-O", "radicals_formed": "C[C]=O + CC(C)c1nc([O])c[nH]1", "enthalpy_of_homolysis_kj_per_mol": 293}
{"bond": "C-C", "radicals_formed": "C[CH]c1nc(OC(C)=O)c[nH]1 + [CH3]", "enthalpy_of_homolysis_kj_per_mol": 317}
{"bond": "C-H", "radicals_formed": "C[C](C)c1nc(OC(C)=O)c[nH]1 + [H]", "enthalpy_of_homolysis_kj_per_mol": 355}
{"bond": "N-H", "radicals_formed": "CC(=O)OC1=C[N]C(C(C)C)=N1 + [H]", "enthalpy_of_homolysis_kj_per_mol": 376}
{"bond": "C-C", "radicals_formed": "[CH3] + CC(C)c1nc(O[C]=O)c[nH]1", "enthalpy_of_homolysis_kj_per_mol": 395}
{"bond": "C-H", "radicals_formed": "[CH2]C(=O)Oc1c[nH]c(C(C)C)n1 + [H]", "enthalpy_of_homolysis_kj_per_mol": 410}
{"bond": "C-H", "radicals_formed": "[CH2]C(C)c1nc(OC(C)=O)c[nH]1 + [H]", "enthalpy_of_homolysis_kj_per_mol": 425}
{"bond": "C-O", "radicals_formed": "CC([O])=O + CC(C)c1n[c]c[nH]1", "enthalpy_of_homolysis_kj_per_mol": 442}
{"bond": "C-C", "radicals_formed": "CC(=O)Oc1c[nH][c]n1 + C[CH]C", "enthalpy_of_homolysis_kj_per_mol": 454}
{"bond": "C-H", "radicals_formed": "CC(=O)Oc1[c][nH]c(C(C)C)n1 + [H]", "enthalpy_of_homolysis_kj_per_mol": 509}